Relaxed molecules, calculated positions (Å). Atoms in the order of the SMILES, hydrogens last

**C/N=C(/CSC)P(C)C**

atom x y z
C1 -1.378 -0.292 2.275
N2 -0.010 -0.295 1.791
C3 0.307 0.405 0.768
C4 1.743 0.307 0.327
S5 1.929 -0.828 -1.076
C6 1.496 -2.373 -0.260
P7 -0.892 1.495 -0.138
C8 0.134 2.196 -1.490
C9 -1.805 0.211 -1.091
H10 -1.953 0.588 1.972
H11 -1.888 -1.185 1.911
H12 -1.359 -0.349 3.361
H13 2.136 1.261 -0.020
H14 2.346 -0.050 1.159
H15 0.486 -2.331 0.139
H16 1.560 -3.153 -1.016
H17 2.194 -2.587 0.545
H18 0.844 2.918 -1.089
H19 -0.542 2.737 -2.152
H20 0.661 1.438 -2.067
H21 -2.484 0.712 -1.780
H22 -2.400 -0.399 -0.414
H23 -1.124 -0.428 -1.653

Double bond: N2=C3

**COC(=O)NC(=S)NC(C)=O**

atom x y z
C1 0.626 3.854 0.607
O2 -0.315 2.789 0.803
C3 0.090 1.608 0.334
O4 1.150 1.411 -0.216
N5 -0.885 0.670 0.578
C6 -0.900 -0.688 0.270
S7 -2.236 -1.545 0.712
N8 0.218 -1.112 -0.368
C9 0.609 -2.376 -0.856
C10 -0.281 -3.565 -0.699
O11 1.689 -2.427 -1.395
H12 1.563 3.621 1.105
H13 0.805 4.005 -0.453
H14 0.160 4.727 1.049
H15 -1.717 0.985 1.049
H16 0.923 -0.398 -0.543
H17 -1.245 -3.392 -1.171
H18 -0.482 -3.759 0.352
H19 0.228 -4.407 -1.156

Double bonds: C3=O4, C6=S7, C9=O11

**CCC[C@@H](CC=O)[S@](C)=O**

atom x y z
C1 1.898 2.617 0.234
C2 1.220 1.359 -0.290
C3 0.314 0.735 0.762
C4 -0.290 -0.603 0.361
C5 -0.941 -1.324 1.530
C6 -1.326 -2.740 1.207
O7 -1.097 -3.271 0.146
S8 -1.610 -0.366 -0.923
C9 -0.643 -0.890 -2.343
O10 -1.852 1.093 -1.057
H11 2.523 2.394 1.099
H12 1.155 3.354 0.538
H13 2.529 3.075 -0.527
H14 1.978 0.632 -0.597
H15 0.624 1.606 -1.168
H16 -0.490 1.434 1.001
H17 0.887 0.573 1.681
H18 0.465 -1.253 -0.082
H19 -0.262 -1.359 2.389
H20 -1.834 -0.796 1.879
H21 -1.832 -3.298 2.013
H22 0.258 -0.286 -2.420
H23 -0.405 -1.944 -2.215
H24 -1.270 -0.744 -3.219

Double bonds: C6=O7, S8=O10

**NC(=O)CN(C=O)Cc1ccc(C(F)(F)F)cc1**

atom x y z
N1 -2.259 -3.520 1.268
C2 -1.617 -2.777 0.338
O3 -1.011 -3.240 -0.613
C4 -1.667 -1.278 0.601
N5 -0.650 -0.919 1.576
C6 -0.957 -1.001 2.891
O7 -2.049 -1.325 3.326
C8 0.731 -0.825 1.121
C9 0.916 0.264 0.099
C10 1.108 -0.056 -1.241
C11 1.258 0.950 -2.191
C12 1.216 2.278 -1.795
C13 1.330 3.374 -2.812
F14 2.002 4.428 -2.333
F15 0.124 3.824 -3.187
F16 1.957 2.970 -3.921
C17 1.020 2.611 -0.456
C18 0.870 1.604 0.483
H19 -2.151 -4.517 1.234
H20 -2.582 -3.077 2.115
H21 -2.633 -0.977 0.998
H22 -1.464 -0.758 -0.330
H23 -0.117 -0.731 3.546
H24 1.349 -0.632 1.999
H25 1.038 -1.783 0.695
H26 1.124 -1.095 -1.543
H27 1.407 0.699 -3.231
H28 0.994 3.649 -0.157
H29 0.716 1.858 1.524

Double bonds: C2=O3, C6=O7
Aromatic bonds: C9:C10, C9:C18, C10:C11, C11:C12, C12:C17, C17:C18

**OCC[C@@H]1O[C@H]1c1ccc(C(F)(F)F)cc1**

atom x y z
O1 0.703 2.258 -3.984
C2 -0.316 1.283 -3.914
C3 -1.284 1.537 -2.769
C4 -0.700 1.331 -1.398
O5 0.702 1.607 -1.224
C6 0.244 0.257 -1.062
C7 0.311 -0.308 0.308
C8 0.247 -1.686 0.486
C9 0.263 -2.233 1.764
C10 0.355 -1.393 2.866
C11 0.342 -1.952 4.257
F12 1.280 -1.387 5.028
F13 -0.835 -1.734 4.863
F14 0.553 -3.271 4.274
C15 0.435 -0.013 2.696
C16 0.413 0.527 1.420
H17 1.147 2.251 -3.130
H18 -0.856 1.336 -4.856
H19 0.111 0.277 -3.844
H20 -2.154 0.881 -2.867
H21 -1.644 2.564 -2.847
H22 -1.301 1.695 -0.569
H23 0.559 -0.413 -1.855
H24 0.185 -2.338 -0.376
H25 0.216 -3.302 1.901
H26 0.523 0.631 3.559
H27 0.497 1.595 1.274

Aromatic bonds: C7:C8, C7:C16, C8:C9, C9:C10, C10:C15, C15:C16

**O=C(O)[C@@H](NS)OC(F)(F)F**

atom x y z
O1 0.710 -2.454 0.410
C2 0.283 -1.647 -0.369
O3 0.349 -1.758 -1.698
C4 -0.385 -0.345 0.058
N5 -1.079 -0.583 1.258
S6 -1.990 0.675 1.920
O7 0.715 0.598 0.247
C8 0.776 1.628 -0.615
F9 0.886 1.227 -1.883
F10 -0.305 2.410 -0.553
F11 1.834 2.356 -0.309
H12 0.817 -2.582 -1.891
H13 -1.054 0.042 -0.705
H14 -0.542 -1.125 1.920
H15 -1.015 1.556 2.214

Double bond: O1=C2

**O=C(O)[C@@H]1C(=O)OC[C@H]1Cl**

atom x y z
O1 1.237 1.963 -0.650
C2 0.222 1.414 -0.985
O3 -0.620 1.886 -1.910
C4 -0.267 0.113 -0.403
C5 -1.107 0.356 0.856
O6 -1.881 1.237 1.058
O7 -0.834 -0.617 1.759
C8 0.105 -1.557 1.219
C9 0.829 -0.787 0.124
Cl10 1.527 -1.865 -1.095
H11 -0.274 2.740 -2.198
H12 -0.900 -0.406 -1.123
H13 0.757 -1.885 2.022
H14 -0.433 -2.409 0.804
H15 1.638 -0.182 0.524

Double bonds: O1=C2, C5=O6

**C[Si](C)(C)C(=O)/C=C\[C@@H](O)F**

atom x y z
C1 0.712 -2.253 -0.016
Si2 1.155 -0.568 0.646
C3 2.809 0.019 0.045
C4 1.040 -0.541 2.510
C5 -0.153 0.676 -0.023
O6 0.219 1.702 -0.591
C7 -1.596 0.374 0.165
C8 -2.588 0.686 -0.681
C9 -2.449 1.405 -2.004
O10 -1.933 2.663 -1.920
F11 -1.650 0.605 -2.827
H12 1.422 -3.002 0.336
H13 0.726 -2.261 -1.106
H14 -0.283 -2.559 0.308
H15 2.848 0.011 -1.044
H16 2.996 1.040 0.375
H17 3.610 -0.617 0.421
H18 1.288 0.445 2.905
H19 0.040 -0.804 2.857
H20 1.738 -1.260 2.941
H21 -1.840 -0.208 1.047
H22 -3.593 0.372 -0.429
H23 -3.413 1.478 -2.500
H24 -1.105 2.593 -1.411

Double bonds: C5=O6, C7=C8